Computed acidities (isolated molecules, 298.15 K, ±0.6 kcal/mol):

CCc1cc(Cl)cc(NC(C)=O)n1:

ion formed                    atom  deprotonation enthalpy (kcal/mol)
CCc1cc(Cl)cc([N-]C(C)=O)n1    N     346.0
[CH2-]C(=O)Nc1cc(Cl)cc(CC)n1  C     361.1

CCc1cc(N)cc(-c2ccccc2)n1:

ion formed                    atom  deprotonation enthalpy (kcal/mol)
CCc1cc([NH-])cc(-c2ccccc2)n1  N     354.3

CCc1cc(NC(C)=O)cc([N+](=O)[O-])n1:

ion formed                              atom  deprotonation enthalpy (kcal/mol)
CCc1cc([N-]C(C)=O)cc([N+](=O)[O-])n1    N     331.8
[CH2-]C(=O)Nc1cc(CC)nc([N+](=O)[O-])c1  C     351.9

CCc1cc(O)nc(CC)c1:

ion formed            atom  deprotonation enthalpy (kcal/mol)
CCc1cc([O-])nc(CC)c1  O     348.7

CCc1cc(O)nc(SC)c1:

ion formed            atom  deprotonation enthalpy (kcal/mol)
CCc1cc([O-])nc(SC)c1  O     343.8